Tautomers (computed, gas phase, 298.15 K, ±3 kJ/mol)

tautomer A: tautomer B; ΔH (A to B) (kJ/mol); ΔG (A to B) (kJ/mol); B at equilibrium (%)
CC=C1C=Cc2ccccc2N1: CCc1ccc2ccccc2n1; -56.7; -54.8; >99
CN(C)c1ccc2ccc(C(=N)O)cc2n1: CN(C)c1ccc2ccc(C(N)=O)cc2n1; -48.8; -49.9; >99